Calculated effects of one substituent (gas phase, 298.15 K, from a machine-learned potential, ±0.5 kcal/mol)

Bond dissociation enthalpy:

substituent      molecule                    product                              bond dissociation enthalpy (kcal/mol)
H                BrCCc1ccccc1                BrC[CH]c1ccccc1 + [H]                86.9
acetyl           CC(=O)C(Br)Cc1ccccc1        CC(=O)C(Br)[CH]c1ccccc1 + [H]        87.3
hydroxymethyl    OCC(Br)Cc1ccccc1            OCC(Br)[CH]c1ccccc1 + [H]            87.4
carboxy          O=C(O)C(Br)Cc1ccccc1        O=C(O)C(Br)[CH]c1ccccc1 + [H]        87.5
ethyl            CCC(Br)Cc1ccccc1            CCC(Br)[CH]c1ccccc1 + [H]            87.9
2-furyl          BrC(Cc1ccccc1)c1ccco1       BrC([CH]c1ccccc1)c1ccco1 + [H]       88.0
4-methoxyphenyl  COc1ccc(C(Br)Cc2ccccc2)cc1  COc1ccc(C(Br)[CH]c2ccccc2)cc1 + [H]  88.0
bromo            BrC(Br)Cc1ccccc1            BrC(Br)[CH]c1ccccc1 + [H]            89.1

substituent     molecule                 product                         bond dissociation enthalpy (kcal/mol)
ethynyl         C#CC(=S)COC(F)(F)F       C#C[C]=S + [CH2]OC(F)(F)F       74.8
tert-butyl      CC(C)(C)C(=S)COC(F)(F)F  CC(C)(C)[C]=S + [CH2]OC(F)(F)F  79.4
fluoromethyl    FCC(=S)COC(F)(F)F        FC[C]=S + [CH2]OC(F)(F)F        80.7
2-hydroxyethyl  OCCC(=S)COC(F)(F)F       OCC[C]=S + [CH2]OC(F)(F)F       81.3
hydroxymethyl   OCC(=S)COC(F)(F)F        OC[C]=S + [CH2]OC(F)(F)F        81.7
methoxymethyl   COCC(=S)COC(F)(F)F       COC[C]=S + [CH2]OC(F)(F)F       81.7
H               FC(F)(F)OCC=S            [CH2]OC(F)(F)F + [CH]=S         82.7
allyl           C=CCC(=S)COC(F)(F)F      C=CC[C]=S + [CH2]OC(F)(F)F      82.8
carbamoyl       NC(=O)C(=S)COC(F)(F)F    NC(=O)[C]=S + [CH2]OC(F)(F)F    84.2
methoxy         COC(=S)COC(F)(F)F        CO[C]=S + [CH2]OC(F)(F)F        86.5

Proton affinity:

substituent     molecule                       product                            proton affinity (kcal/mol)
fluoro          CC(C)(C)C(N)C(=O)NCF           CC(C)(C)C(N)C(=[OH+])NCF           216.4
methylsulfonyl  CC(C)(C)C(N)C(=O)NCS(C)(=O)=O  CC(C)(C)C(N)C(=[OH+])NCS(C)(=O)=O  217.2
hydroxy         CC(C)(C)C(N)C(=O)NCO           CC(C)(C)C(N)C(=[OH+])NCO           219.2
methoxy         COCNC(=O)C(N)C(C)(C)C          COCNC(=[OH+])C(N)C(C)(C)C          221.4
formyl          CC(C)(C)C(N)C(=O)NCC=O         CC(C)(C)C(N)C(=[OH+])NCC=O         222.5
ethynyl         C#CCNC(=O)C(N)C(C)(C)C         C#CCNC(=[OH+])C(N)C(C)(C)C         222.8
acetyl          CC(=O)CNC(=O)C(N)C(C)(C)C      CC(=O)CNC(=[OH+])C(N)C(C)(C)C      226.8
allyl           C=CCCNC(=O)C(N)C(C)(C)C        C=CCCNC(=[OH+])C(N)C(C)(C)C        227.0
cyclopropyl     CC(C)(C)C(N)C(=O)NCC1CC1       CC(C)(C)C(N)C(=[OH+])NCC1CC1       227.3
tert-butyl      CC(C)(C)CNC(=O)C(N)C(C)(C)C    CC(C)(C)CNC(=[OH+])C(N)C(C)(C)C    227.3
benzyl          CC(C)(C)C(N)C(=O)NCCc1ccccc1   CC(C)(C)C(N)C(=[OH+])NCCc1ccccc1   228.3
acetamido       CC(=O)NCNC(=O)C(N)C(C)(C)C     CC(=O)NCNC(=[OH+])C(N)C(C)(C)C     229.8